**Calculated isomers (isolated molecules, 298.15 K)**

C2H4N2O2 (±0.16 kcal/mol)

{"isomer": "N/N=C\\C(=O)O", "enthalpy_above_the_lowest_of_these_kcal_per_mol": 0.0}
{"isomer": "N/N=C/C(=O)O", "enthalpy_above_the_lowest_of_these_kcal_per_mol": 2.3}

C4H11NO5S2 (±0.5 kcal/mol)

{"isomer": "CS(=O)(=O)C[C@@](N)(O)S(C)(=O)=O", "enthalpy_above_the_lowest_of_these_kcal_per_mol": 0.0}
{"isomer": "CS(=O)(=O)CNS(=O)(=O)CCO", "enthalpy_above_the_lowest_of_these_kcal_per_mol": 7.3}
{"isomer": "CS(=O)(=O)CS(=O)(=O)NCCO", "enthalpy_above_the_lowest_of_these_kcal_per_mol": 9.2}
{"isomer": "COCNS(=O)(=O)CS(C)(=O)=O", "enthalpy_above_the_lowest_of_these_kcal_per_mol": 15.5}
{"isomer": "COCS(=O)(=O)NCS(C)(=O)=O", "enthalpy_above_the_lowest_of_these_kcal_per_mol": 21.2}